## Computed bond strengths (gas phase, 298.15 K, ±1.9 kJ/mol)

### FCC1COCO1

| bond | radicals formed | bond dissociation enthalpy (kJ/mol) |
| --- | --- | --- |
| C-C | [CH2]F + [CH]1COCO1 | 371.9 |
| C-H | FCC1CO[CH]O1 + [H] | 394.1 |
| C-H | FC[C]1COCO1 + [H] | 394.6 |
| C-H | FCC1[CH]OCO1 + [H] | 402.6 |
| C-H | F[CH]C1COCO1 + [H] | 420.4 |
| C-F | [F] + [CH2]C1COCO1 | 473.6 |

### Fc1ccc(C2COCO2)cc1

| bond | radicals formed | bond dissociation enthalpy (kJ/mol) |
| --- | --- | --- |
| C-H | Fc1ccc([C]2COCO2)cc1 + [H] | 348.3 |
| C-H | Fc1ccc(C2CO[CH]O2)cc1 + [H] | 391.0 |
| C-H | Fc1ccc(C2[CH]OCO2)cc1 + [H] | 402.9 |
| C-C | Fc1cc[c]cc1 + [CH]1COCO1 | 419.2 |
| C-H | Fc1c[c]c(C2COCO2)cc1 + [H] | 472.9 |
| C-H | Fc1[c]cc(C2COCO2)cc1 + [H] | 481.8 |
| C-F | [F] + [c]1ccc(C2COCO2)cc1 | 529.9 |

### N#CC1COCO1

| bond | radicals formed | bond dissociation enthalpy (kJ/mol) |
| --- | --- | --- |
| C-H | N#C[C]1COCO1 + [H] | 362.9 |
| C-H | N#CC1CO[CH]O1 + [H] | 397.4 |
| C-H | N#CC1[CH]OCO1 + [H] | 401.7 |
| C-C | [C]#N + [CH]1COCO1 | 469.2 |

### N#CCC1COCO1

| bond | radicals formed | bond dissociation enthalpy (kJ/mol) |
| --- | --- | --- |
| C-C | [CH2]C#N + [CH]1COCO1 | 337.6 |
| C-H | N#CCC1CO[CH]O1 + [H] | 394.9 |
| C-H | N#C[CH]C1COCO1 + [H] | 397.6 |
| C-H | N#CC[C]1COCO1 + [H] | 401.4 |
| C-H | N#CCC1[CH]OCO1 + [H] | 402.3 |
| C-C | [C]#N + [CH2]C1COCO1 | 509.1 |